Calculated forces (eV/Å, ±0.009) and positions (Å), distorted molecules. Atoms in the order of the SMILES, hydrogens last

## CC(=O)N[C@@H]1CC[C@@H](c2ccc(N)cc2)C1

Energy above the relaxed shape: 8.625 eV

Forces:
C1 1.066 -0.226 4.907
C2 -5.223 -0.008 -2.556
O3 2.512 0.062 1.676
N4 -3.742 -7.143 -7.188
C5 1.349 6.700 3.461
C6 0.888 2.008 3.270
C7 -4.156 -6.663 -6.178
C8 5.099 -4.845 4.384
C9 -11.590 17.749 -5.507
C10 2.122 -3.159 -1.257
C11 2.933 -5.451 10.911
C12 -0.496 -1.834 -2.976
N13 -0.503 -3.210 7.523
C14 0.582 2.717 -5.805
C15 7.982 -14.275 8.391
C16 1.357 0.041 2.054
H17 1.447 3.452 -2.933
H18 -1.179 -0.268 -0.364
H19 -0.512 -0.141 -0.796
H20 5.843 1.309 6.493
H21 -1.108 0.685 -3.924
H22 -0.372 0.207 -0.060
H23 -1.831 0.030 -0.592
H24 0.361 0.168 -0.016
H25 0.296 0.380 2.499
H26 -0.578 1.434 -1.614
H27 -2.233 2.980 0.421
H28 -0.405 2.105 -6.234
H29 1.331 2.652 -3.833
H30 -1.959 2.177 -1.233
H31 0.217 -0.407 0.487
H32 0.057 0.258 -1.425
H33 -0.510 -0.128 -0.809
H34 0.958 0.637 -1.169

Positions:
C1 -1.625 4.935 1.756
C2 -1.716 3.701 1.044
O3 -2.637 3.529 0.165
N4 -0.906 2.804 1.458
C5 -0.926 1.250 0.755
C6 -1.983 0.430 1.276
C7 -1.449 -0.775 0.807
C8 -0.018 -0.818 0.748
C9 0.787 -1.775 -0.237
C10 0.608 -1.190 -1.620
C11 1.162 -1.747 -2.776
C12 2.053 -2.968 -2.349
N13 2.660 -3.718 -3.517
C14 2.058 -3.576 -1.038
C15 1.450 -2.728 -0.164
C16 0.385 0.610 0.881
H17 -1.243 5.622 1.161
H18 -2.443 5.356 2.300
H19 -0.857 4.871 2.586
H20 -0.308 2.873 2.097
H21 -1.025 1.604 -0.172
H22 -1.871 0.431 2.373
H23 -2.907 0.812 1.002
H24 -1.929 -1.678 1.216
H25 -1.758 -0.895 -0.390
H26 0.315 -1.397 1.766
H27 0.106 -0.372 -1.931
H28 1.132 -1.487 -3.691
H29 2.805 -3.172 -4.249
H30 3.447 -4.405 -3.198
H31 2.618 -4.462 -0.872
H32 1.522 -3.092 0.942
H33 0.878 0.794 1.875
H34 1.071 0.905 0.150

## CCO/C=C\CF

Energy above the relaxed shape: 1.308 eV

Forces:
C1 0.072 0.067 0.035
C2 -0.034 -0.117 -0.109
O3 1.546 0.123 -0.424
C4 5.311 0.761 -1.305
C5 -7.727 2.060 7.818
C6 -0.420 -1.586 -2.951
F7 0.232 0.111 0.322
H8 -0.011 -0.018 -0.016
H9 -0.017 0.001 -0.021
H10 -0.004 -0.015 0.006
H11 0.010 0.042 -0.008
H12 0.022 0.001 0.016
H13 -0.383 -0.074 0.044
H14 1.719 -1.047 -2.944
H15 -0.415 -0.439 -0.615
H16 0.100 0.128 0.153

Positions:
C1 2.329 -0.036 -1.260
C2 1.570 0.562 -0.104
O3 0.312 -0.101 -0.016
C4 -0.451 0.290 1.034
C5 -1.641 -0.069 0.953
C6 -2.502 -0.746 0.087
F7 -3.610 0.004 -0.313
H8 3.300 0.448 -1.358
H9 1.778 0.102 -2.187
H10 2.484 -1.101 -1.104
H11 1.406 1.631 -0.254
H12 2.114 0.427 0.835
H13 0.068 0.838 1.814
H14 -2.275 0.307 2.020
H15 -1.886 -0.926 -0.789
H16 -2.889 -1.693 0.463

## COc1ccc(CO/C=C\c2cccs2)cc1

Energy above the relaxed shape: 2.814 eV

Forces:
C1 -0.021 0.002 -0.029
O2 0.020 -0.003 0.048
C3 0.012 -0.005 -0.012
C4 -0.016 0.039 0.014
C5 0.047 -0.039 0.020
C6 -0.061 0.016 0.048
C7 -0.165 -0.514 -0.291
O8 1.350 5.601 0.480
C9 12.280 -8.644 -5.183
C10 -9.913 0.487 3.484
C11 -1.845 0.251 0.630
C12 0.178 0.095 -0.054
C13 0.008 0.141 -0.001
C14 -0.145 0.015 0.041
S15 -0.092 0.060 0.032
C16 0.018 -0.018 -0.002
C17 -0.030 0.014 -0.023
H18 0.009 0.000 0.000
H19 -0.005 -0.001 -0.002
H20 0.000 0.002 0.022
H21 0.008 -0.005 0.003
H22 -0.031 0.005 -0.005
H23 -0.199 -0.085 0.100
H24 -0.139 -0.010 0.098
H25 -1.791 2.511 0.773
H26 0.524 0.040 -0.188
H27 0.003 -0.002 -0.008
H28 -0.009 0.023 0.005
H29 0.012 -0.003 -0.002
H30 -0.019 0.027 -0.003
H31 0.012 -0.005 0.008

Positions:
C1 -0.350 0.033 -4.838
O2 0.772 -0.658 -4.326
C3 1.075 -0.453 -3.017
C4 2.201 -1.128 -2.541
C5 2.585 -0.981 -1.219
C6 1.869 -0.157 -0.350
C7 2.311 0.027 1.076
O8 1.212 0.094 1.980
C9 0.366 -0.799 2.184
C10 -0.737 -1.098 2.547
C11 -1.570 0.043 2.859
C12 -2.879 -0.016 3.281
C13 -3.462 1.258 3.490
C14 -2.588 2.274 3.226
S15 -1.057 1.690 2.729
C16 0.747 0.505 -0.833
C17 0.342 0.362 -2.157
H18 -1.267 -0.265 -4.327
H19 -0.220 1.113 -4.750
H20 -0.416 -0.239 -5.886
H21 2.749 -1.764 -3.220
H22 3.453 -1.518 -0.857
H23 2.984 -0.784 1.372
H24 2.835 0.972 1.210
H25 1.072 -1.977 1.870
H26 -1.190 -2.071 2.677
H27 -3.394 -0.954 3.432
H28 -4.477 1.414 3.821
H29 -2.760 3.335 3.302
H30 0.168 1.129 -0.165
H31 -0.539 0.882 -2.499

## CC#C/C=C\C=N\C#N

Energy above the relaxed shape: 0.293 eV

Forces:
C1 -0.012 -0.016 -0.003
C2 -0.009 0.014 -0.018
C3 0.013 -0.011 0.032
C4 0.082 0.175 -0.020
C5 -0.566 -1.443 0.356
C6 0.766 5.598 -4.111
N7 0.659 -0.948 2.222
C8 -0.217 -0.160 -0.249
N9 0.028 0.024 0.025
H10 -0.004 0.002 0.011
H11 0.017 0.002 0.005
H12 0.000 0.001 -0.010
H13 0.023 0.015 0.034
H14 -0.154 -0.163 -0.140
H15 -0.628 -3.090 1.866

Positions:
C1 0.503 -1.700 2.681
C2 0.635 -0.551 1.793
C3 0.738 0.394 1.046
C4 0.883 1.524 0.197
C5 0.318 1.641 -1.024
C6 -0.521 0.535 -1.549
N7 -1.024 0.774 -2.766
C8 -1.785 -0.223 -3.251
N9 -2.457 -1.029 -3.751
H10 1.150 -2.510 2.349
H11 -0.523 -2.063 2.685
H12 0.779 -1.434 3.699
H13 1.493 2.335 0.570
H14 0.472 2.531 -1.616
H15 -0.673 -0.298 -1.014

## COC(=O)CO[SiH2]C(N)=O

Energy above the relaxed shape: 0.295 eV

Forces:
C1 -0.567 -0.325 -0.315
O2 0.341 0.104 -0.517
C3 1.220 1.367 0.395
O4 -0.352 -0.437 0.562
C5 -0.549 -0.225 -1.436
O6 -1.303 0.470 -0.988
Si7 1.382 0.113 0.586
C8 0.670 -1.927 2.476
N9 2.219 0.760 -0.668
O10 -2.239 1.153 -1.665
H11 0.035 -0.308 0.385
H12 0.171 -0.012 0.126
H13 -0.257 0.208 -0.317
H14 -0.104 0.518 0.400
H15 0.236 -0.765 0.943
H16 -0.127 -0.067 -0.034
H17 0.148 -0.306 -0.216
H18 -0.818 0.284 -0.627
H19 -0.106 -0.603 0.910

Positions:
C1 -2.799 -0.783 -1.834
O2 -1.565 -0.115 -2.034
C3 -0.898 0.152 -0.936
O4 -1.296 -0.040 0.178
C5 0.457 0.835 -1.232
O6 1.064 1.347 -0.092
Si7 2.245 0.699 0.771
C8 1.710 -0.210 2.299
N9 0.388 -0.471 2.583
O10 2.673 -0.633 3.023
H11 -3.167 -0.949 -2.850
H12 -3.513 -0.149 -1.310
H13 -2.623 -1.703 -1.263
H14 1.062 0.058 -1.757
H15 0.264 1.648 -1.996
H16 3.136 1.783 1.224
H17 2.973 -0.245 -0.065
H18 -0.289 -0.206 1.916
H19 0.125 -0.966 3.390

## O=[N+]([O-])Nc1ccccc1

Energy above the relaxed shape: 0.347 eV

Forces:
O1 0.270 0.138 -0.181
N2 0.086 0.080 0.250
O3 0.054 -0.381 -0.349
N4 -1.165 1.631 0.582
C5 -0.671 -2.194 1.423
C6 0.315 0.977 -0.395
C7 1.365 0.161 -1.533
C8 -2.055 0.929 1.110
C9 -0.877 -0.986 0.697
C10 3.849 -0.140 -2.008
H11 -0.527 -0.688 0.175
H12 -0.499 -0.125 0.345
H13 0.044 0.130 0.100
H14 0.342 -0.164 -0.180
H15 -0.019 0.287 0.035
H16 -0.513 0.344 -0.069

Positions:
O1 -0.458 2.779 0.691
N2 -1.496 2.185 0.840
O3 -2.466 2.574 1.475
N4 -1.636 0.922 0.211
C5 -0.507 0.164 -0.028
C6 -0.386 -1.118 0.593
C7 0.698 -1.915 0.336
C8 1.719 -1.483 -0.608
C9 1.558 -0.220 -1.199
C10 0.394 0.577 -0.909
H11 -2.390 0.519 0.718
H12 -1.122 -1.440 1.293
H13 0.766 -2.904 0.771
H14 2.554 -2.118 -0.805
H15 2.279 0.094 -1.938
H16 0.382 1.529 -1.396